Calculated positions (Å) and forces (eV/Å, ±0.009), one bond to hydrogen stretched or pressed. Atoms in the order of the SMILES, hydrogens last

molecule                        bond     relaxed length (Å)  length (Å)  force on H, away from its neighbour (eV/Å)  energy above the relaxed shape (eV)
N#Cc1ccc([SiH2]OCCc2ccccc2)cc1  C12–H27  1.081               1.189       -2.766                                      0.165

N#Cc1ccc([SiH2]OCCc2ccccc2)cc1

33
positions, forces
N 5.427 -1.300 1.045 0.057 -0.034 0.003
C 4.474 -0.652 0.934 -0.057 0.032 -0.008
C 3.289 0.146 0.800 0.012 -0.003 0.020
C 2.342 -0.177 -0.174 -0.010 0.012 -0.010
C 1.193 0.592 -0.293 0.003 0.017 0.021
C 0.966 1.688 0.553 -0.007 -0.027 -0.021
Si -0.583 2.714 0.397 -0.009 -0.008 -0.015
O -1.905 1.760 0.265 -0.004 0.006 0.011
C -2.236 0.757 1.215 0.027 -0.009 -0.026
C -2.939 -0.388 0.503 -0.023 0.012 0.015
C -2.036 -1.075 -0.483 -0.108 0.092 -0.006
C -2.007 -0.680 -1.821 -1.559 1.831 -0.804
C -1.127 -1.277 -2.718 -0.059 0.096 -0.082
C -0.262 -2.278 -2.288 -0.010 -0.001 0.039
C -0.285 -2.681 -0.958 -0.028 0.014 0.031
C -1.167 -2.082 -0.064 0.049 -0.025 -0.040
C 1.927 1.988 1.525 0.055 -0.030 0.011
C 3.085 1.231 1.653 -0.044 0.010 -0.025
H 2.505 -1.024 -0.823 -0.003 -0.001 0.000
H 0.461 0.323 -1.043 -0.005 -0.002 -0.008
H -0.638 3.580 1.596 0.001 0.007 0.008
H -0.579 3.531 -0.826 0.003 0.000 0.000
H -2.891 1.187 1.974 -0.010 0.005 0.012
H -1.333 0.382 1.709 -0.009 0.004 0.004
H -3.283 -1.099 1.257 0.009 0.000 -0.004
H -3.818 0.012 -0.004 0.020 -0.016 0.004
H -2.739 0.182 -2.188 1.704 -2.002 0.860
H -1.118 -0.960 -3.752 0.004 -0.011 0.013
H 0.418 -2.745 -2.986 0.005 0.002 -0.014
H 0.380 -3.462 -0.615 0.002 -0.005 -0.001
H -1.180 -2.400 0.971 -0.007 0.008 -0.009
H 1.769 2.820 2.198 -0.006 0.020 0.014
H 3.822 1.467 2.407 0.007 0.004 0.008